Conformers (calculated, isolated molecules, atoms numbered as in the SMILES, hydrogens last, machine-learned potential, ±0.004 eV)

CC(C)c1sccc1CC1(S(N)(=O)=O)CNC1

| conformer | shape | energy above the lowest (eV) |
| --- | --- | --- |
| 1 | C1-C2-C4-S5 -72°; C7-C8-C9-C10 -68°; C8-C9-C10-S11 -60°; C9-C10-S11-N12 72°; C10-S11-N12-H29 74° | 0.000 |
| 2 | C1-C2-C4-S5 -84°; C7-C8-C9-C10 -89°; C8-C9-C10-S11 -171°; C9-C10-S11-N12 -62°; C10-S11-N12-H29 -121° | 0.084 |
| 3 | C1-C2-C4-S5 44°; C7-C8-C9-C10 -90°; C8-C9-C10-S11 -175°; C9-C10-S11-N12 65°; C10-S11-N12-H29 119° | 0.086 |
| 4 | C1-C2-C4-S5 -45°; C7-C8-C9-C10 86°; C8-C9-C10-S11 174°; C9-C10-S11-N12 179°; C10-S11-N12-H29 117° | 0.104 |
| 5 | C1-C2-C4-S5 49°; C7-C8-C9-C10 -70°; C8-C9-C10-S11 -56°; C9-C10-S11-N12 76°; C10-S11-N12-H29 139° | 0.106 |

O=C(Oc1cc(Cl)ccc1F)c1cccc2[nH]ncc12

| conformer | shape | energy above the lowest (eV) |
| --- | --- | --- |
| 1 | O1-C2-O3-C4 -2°; C2-O3-C4-C5 112°; O1-C2-C12-C13 179° | 0.000 |
| 2 | O1-C2-O3-C4 4°; C2-O3-C4-C5 -112°; O1-C2-C12-C13 4° | 0.014 |
| 3 | O1-C2-O3-C4 -147°; C2-O3-C4-C5 -139°; O1-C2-C12-C13 -145° | 0.279 |
| 4 | O1-C2-O3-C4 148°; C2-O3-C4-C5 135°; O1-C2-C12-C13 -49° | 0.315 |

C=CCCOC(=O)/C=C/c1ccc([N+](=O)[O-])cc1

| conformer | shape | energy above the lowest (eV) |
| --- | --- | --- |
| 1 | C1-C2-C3-C4 115°; C2-C3-C4-O5 178°; C3-C4-O5-C6 -82°; C4-O5-C6-O7 0°; O5-C6-C8-C9 179° | 0.000 |
| 2 | C1-C2-C3-C4 122°; C2-C3-C4-O5 -57°; C3-C4-O5-C6 -78°; C4-O5-C6-O7 -1°; O5-C6-C8-C9 178° | 0.001 |
| 3 | C1-C2-C3-C4 -118°; C2-C3-C4-O5 -64°; C3-C4-O5-C6 177°; C4-O5-C6-O7 0°; O5-C6-C8-C9 178° | 0.009 |
| 4 | C1-C2-C3-C4 -119°; C2-C3-C4-O5 -60°; C3-C4-O5-C6 -83°; C4-O5-C6-O7 0°; O5-C6-C8-C9 -180° | 0.011 |
| 5 | C1-C2-C3-C4 -124°; C2-C3-C4-O5 64°; C3-C4-O5-C6 -177°; C4-O5-C6-O7 -1°; O5-C6-C8-C9 180° | 0.012 |